Conformers of C/C(=C/CC#N)c1ccc([N+](=O)[O-])cc1 (computed, isolated molecules, atoms numbered as in the SMILES, hydrogens last, ±0.4 kJ/mol)

conformer: shape, relative energy (kJ/mol)
1: C2-C3-C4-C5 104°; C1-C2-C7-C8 124°; C9-C10-N11-O12 0°, 0.0
2: C2-C3-C4-C5 125°; C1-C2-C7-C8 59°; C9-C10-N11-O12 -1°, 3.1